Acidities (computed, isolated molecules, 298.15 K, from a machine-learned potential, ±1.9 kJ/mol):

**COC(C)CCS**

ion formed: atom; deprotonation enthalpy (kJ/mol)
- COC(C)CC[S-]: S; 1472.3

**O=C(CCO)C[N+](=O)[O-]**

- O=C([CH-][N+](=O)[O-])CCO: C; 1358.6
- O=C([CH-]CO)C[N+](=O)[O-]: C; 1432.1
- O=C(CC[O-])C[N+](=O)[O-]: O; 1474.6